Molecules relaxed and distorted: calculated positions (pm); atoms in the order of the SMILES, hydrogens last

C=C/C=C/C(=O)C(C)C

Relaxed:
atom,x (pm),y (pm),z (pm)
C1,-398.5,-21.4,-182.5
C2,-270.0,-55.2,-165.3
C3,-188.1,-1.3,-58.7
C4,-59.4,-34.1,-39.1
C5,18.8,23.7,73.0
O6,-30.0,103.5,150.7
C7,163.6,-20.6,83.6
C8,243.2,44.6,-29.9
C9,222.6,13.4,219.3
H10,-457.4,-62.9,-262.8
H11,-446.8,48.8,-115.8
H12,-223.2,-125.8,-232.9
H13,-233.4,69.7,9.7
H14,-10.1,-105.1,-104.6
H15,164.9,-129.0,68.4
H16,244.3,152.8,-16.9
H17,346.1,9.1,-28.5
H18,200.8,22.5,-127.7
H19,165.8,-32.5,299.9
H20,221.2,121.0,235.1
H21,325.7,-21.2,225.0

587 zJ higher:
atom,x (pm),y (pm),z (pm)
C1,-393.6,-15.8,-177.5
C2,-261.2,-63.6,-173.4
C3,-201.1,-3.9,-64.3
C4,-56.8,-44.9,-48.8
C5,14.1,28.2,67.4
O6,-25.9,107.7,152.0
C7,164.3,-19.5,74.8
C8,238.7,48.7,-31.0
C9,229.3,6.2,211.3
H10,-453.5,-54.8,-251.6
H11,-449.3,59.6,-120.8
H12,-217.6,-117.5,-232.1
H13,-226.9,66.3,1.6
H14,-8.8,-116.3,-101.6
H15,166.2,-142.0,59.3
H16,242.9,153.6,-16.0
H17,344.4,16.5,-19.7
H18,198.2,33.0,-127.7
H19,152.0,-30.2,298.8
H20,214.6,111.2,228.3
H21,338.8,-19.0,222.0

COC1=C[C@@H](O)C1

631 zJ higher:
atom,x (pm),y (pm),z (pm)
C1,-184.6,-23.3,-190.1
O2,-153.7,50.6,-64.6
C3,-37.7,22.4,12.0
C4,54.2,-48.6,-17.1
C5,135.2,-32.8,118.7
O6,257.2,28.6,108.6
C7,11.4,63.2,139.5
H8,-267.4,24.5,-207.2
H9,-91.8,16.4,-249.1
H10,-168.8,-120.4,-165.3
H11,103.5,-134.0,-87.6
H12,131.1,-101.3,187.2
H13,256.9,102.9,55.1
H14,-69.1,27.3,233.9
H15,19.2,164.3,152.8

Relaxed:
atom,x (pm),y (pm),z (pm)
C1,-170.7,-19.9,-180.4
O2,-157.6,43.6,-53.7
C3,-42.2,15.7,7.0
C4,66.6,-58.9,-20.5
C5,126.8,-28.9,115.0
O6,252.3,35.4,118.4
C7,0.8,60.0,143.7
H8,-266.8,10.3,-220.6
H9,-90.6,12.0,-247.2
H10,-167.2,-128.3,-168.7
H11,98.2,-120.9,-102.9
H12,135.4,-114.1,182.1
H13,253.0,100.3,47.7
H14,-62.9,28.2,226.2
H15,24.7,165.7,153.8